Conformers, calculated (isolated molecules, atoms numbered as in the SMILES, hydrogens last, ±0.1 kcal/mol):

CC[C@H](Cl)c1ccccc1:

conformer	shape	ΔE (kcal/mol)
1	C1-C2-C3-Cl4 -175°; C2-C3-C5-C6 62°	0.00
2	C1-C2-C3-Cl4 -64°; C2-C3-C5-C6 60°	0.22
3	C1-C2-C3-Cl4 66°; C2-C3-C5-C6 -86°	0.73

C=CCCC(=O)OCCOC:

conformer	shape	ΔE (kcal/mol)
1	C1-C2-C3-C4 106°; C2-C3-C4-C5 -59°; C3-C4-C5-O6 129°; C4-C5-O7-C8 175°; C5-O7-C8-C9 -173°	0.00
2	C1-C2-C3-C4 4°; C2-C3-C4-C5 -71°; C3-C4-C5-O6 -25°; C4-C5-O7-C8 -175°; C5-O7-C8-C9 102°	0.03
3	C1-C2-C3-C4 -114°; C2-C3-C4-C5 -67°; C3-C4-C5-O6 -15°; C4-C5-O7-C8 177°; C5-O7-C8-C9 -81°	0.12
4	C1-C2-C3-C4 -111°; C2-C3-C4-C5 68°; C3-C4-C5-O6 45°; C4-C5-O7-C8 -179°; C5-O7-C8-C9 82°	0.35
5	C1-C2-C3-C4 -118°; C2-C3-C4-C5 -178°; C3-C4-C5-O6 6°; C4-C5-O7-C8 180°; C5-O7-C8-C9 -81°	0.36